# Computed proton affinities (gas phase, 298.15 K, from a machine-learned potential, ±0.5 kcal/mol)

## FC(F)(F)OC[SiH2]Br

| ion formed | atom | proton affinity (kcal/mol) |
| --- | --- | --- |
| FC(F)(F)[OH+]C[SiH2]Br | O | 168.4 |

## FC(F)(F)OC[SiH3]

| ion formed | atom | proton affinity (kcal/mol) |
| --- | --- | --- |
| FC(F)(F)[OH+]C[SiH3] | O | 164.7 |

## FC(F)(F)O[SiH2]CCCl

| ion formed | atom | proton affinity (kcal/mol) |
| --- | --- | --- |
| FC(F)(F)[OH+][SiH2]CCCl | O | 175.0 |